Calculated enthalpies of isomers (gas phase, 298.15 K, from a machine-learned potential, ±0.2 kcal/mol)

**C9H10O**

isomer: relative enthalpy (kcal/mol)
- C#C/C=C\[C@@H](C=O)CC=C: 0.0
- C#C/C=C/[C@@H](C=O)CC=C: 1.0

**C4H7BN2O2**

- N#CC[C@@H]1N[C@@H]1B(O)O: 0.0
- N#CC[C@@H]1N[C@H]1B(O)O: 0.4